**Geometry, computed (isolated molecules, Å, at the energy minimum)**

19
C5H11NOS
H 2.396 -0.542 1.411
O 1.997 -0.039 -0.495
H 0.014 2.365 -0.194
C -2.045 -0.527 0.462
H -0.024 -0.535 2.136
H -1.063 0.408 -1.766
C -0.323 -0.079 -1.133
H 1.392 0.403 -2.345
H 1.611 1.039 1.220
S 0.947 2.384 -1.155
C 0.266 -0.633 1.089
H -2.085 -1.595 0.197
H 0.319 -1.707 0.845
H -0.241 -1.137 -1.432
C 1.623 0.002 0.874
H -2.329 -0.421 1.508
H -2.769 0.007 -0.150
N -0.725 0.038 0.259
C 1.039 0.569 -1.330

Structure: CN1CCO[C@H](S)C1

51
C16H30N2O3
H -1.701 -1.061 0.098
H -3.813 -4.115 3.284
H 0.332 1.937 -0.557
H -0.259 -1.021 -2.877
O 0.055 -0.428 1.713
C 0.768 1.167 0.086
H 4.500 2.735 -4.988
C 1.711 0.283 -0.744
H -1.170 1.053 1.021
H -0.387 -1.148 3.523
H 2.711 0.314 -0.309
H 1.973 1.161 1.859
H -1.548 0.065 2.909
H -3.606 -1.350 3.114
H -2.477 -2.330 4.069
H 4.984 2.935 -3.280
H -2.029 -5.082 2.034
H 0.102 3.540 1.384
H -2.535 -4.144 0.637
H -1.292 0.151 -3.675
H 3.589 3.826 -3.905
H -4.295 -3.248 1.834
H 0.751 1.119 -4.002
H 1.366 -0.748 -0.681
C -0.410 0.356 0.628
H -0.542 -3.379 2.795
N -1.808 -1.829 2.125
C -2.880 -2.160 3.057
H -1.769 1.168 -1.390
H 0.164 1.987 -2.609
C 2.762 1.807 -2.444
C -3.455 -3.461 2.492
N -0.979 -0.531 -0.374
H -0.111 2.289 2.609
C -0.930 -0.798 2.634
H 1.234 3.413 2.726
H 2.309 2.471 0.735
C 4.149 2.897 -3.975
H 2.254 -0.209 -2.761
C 0.509 1.005 -2.945
H -2.465 -0.386 -1.797
C -0.637 0.002 -2.813
O 2.988 2.687 -1.651
H -0.449 -3.029 1.058
C -2.283 -4.080 1.694
C 1.509 1.900 1.205
C -1.522 0.112 -1.567
O 3.304 1.782 -3.677
C 0.631 2.835 2.027
C 1.824 0.643 -2.230
C -1.128 -3.103 1.903

Structure: CC[C@H]1C[C@H](C(=O)OC)CCCN[C@H]1OCN1CCCC1

51
C16H30N2O3
H -0.292 1.563 2.566
H -0.588 -0.646 1.759
C 3.061 1.340 -1.601
N 0.434 -3.195 -0.795
H -2.129 6.449 -0.016
H -0.496 1.883 -0.916
H 0.889 2.947 -0.848
O 1.483 -1.295 0.160
H 2.943 2.258 0.337
H -0.393 -3.060 1.141
H -0.939 -1.307 -0.794
C 1.196 1.049 0.153
H 2.432 2.030 -2.164
H -0.447 -6.229 -1.576
O -1.947 3.930 -0.586
H 2.428 -3.033 -0.132
C -0.313 2.960 0.918
H -2.716 0.757 2.100
C 0.308 2.228 -0.269
H -2.094 -1.121 1.000
H 0.458 3.501 1.472
C -1.299 3.994 0.428
C 2.682 1.303 -0.125
H 4.095 1.660 -1.723
H -1.611 2.694 2.595
H -1.160 -5.663 0.626
C -2.381 6.000 0.940
C -0.026 -3.812 0.447
C -1.093 -4.797 -0.029
H 0.717 -3.986 -2.728
C -0.652 -5.167 -1.464
C 1.653 -2.434 -0.633
C 0.710 -0.255 -0.466
N -0.711 -0.427 -0.355
H 0.805 -4.348 0.934
C -1.960 0.976 1.343
H 0.935 -0.280 -1.538
H -3.369 5.551 0.869
H 3.272 0.537 0.378
H -2.490 1.358 0.469
H 1.505 -4.906 -1.430
H -2.070 -4.316 -0.043
H -2.353 6.741 1.731
C 0.606 -4.327 -1.700
C -1.036 2.047 1.930
H 1.112 0.903 1.233
C -1.307 -0.365 0.979
H -1.424 -4.901 -2.183
H 2.969 0.357 -2.062
O -1.409 5.015 1.301
H 2.010 -2.160 -1.633

Structure: CC[C@H]1C[C@@H](C(=O)OC)CCCN[C@@H]1OCN1CCCC1

28
C7H14N2O4S
H -0.345 -2.703 -1.067
O 1.218 -0.177 2.744
N -1.372 -0.300 -1.517
H -1.029 0.711 2.135
H -2.844 0.344 0.570
H 2.742 0.781 0.628
H 3.575 -0.685 1.237
N 0.034 2.035 0.989
H 0.363 -1.998 -2.526
C 0.365 -1.965 -1.436
C -0.831 0.804 1.072
C -0.160 -0.466 0.552
H 1.355 -2.251 -1.089
C -0.040 -0.575 -0.977
H -1.176 1.829 -1.508
H -2.807 1.186 -1.730
C -2.111 1.103 0.296
H 0.692 0.164 -1.323
H -1.349 -0.438 -2.519
C 2.744 -0.302 0.648
S 1.318 -0.895 1.504
O 1.394 -2.327 1.509
H 2.775 -0.721 -0.353
O -0.265 2.953 1.727
C -1.868 1.033 -1.200
O 0.939 2.064 0.163
H -2.493 2.076 0.602
H -0.825 -1.278 0.866

Structure: C[C@H]1NCC[C@H]([N+](=O)[O-])[C@@H]1S(C)(=O)=O

28
C7H14N2O4S
H 2.393 0.820 -1.133
C 0.035 -0.577 -0.151
S -0.540 0.486 -1.509
O -3.344 -1.027 0.888
C 2.526 0.023 -0.404
H -0.075 2.076 2.674
H 0.372 0.415 3.022
H 2.679 -0.920 -0.930
C -1.025 -0.706 0.935
N 1.143 1.172 1.256
H 0.199 -1.553 -0.608
H 0.965 1.914 0.589
O 0.174 1.734 -1.482
C 1.332 -0.070 0.531
N -2.280 -1.374 0.418
H -0.555 -1.358 -2.961
H -2.002 0.453 2.451
C 0.057 1.094 2.224
H -0.326 0.211 -3.789
H -1.697 1.330 0.956
H -0.648 -1.444 1.650
O -1.973 0.512 -1.487
H 1.047 -0.535 -2.924
H 1.558 -0.837 1.282
O -2.121 -2.277 -0.391
C -1.280 0.602 1.652
C -0.032 -0.406 -2.943
H 3.417 0.240 0.181

Structure: C[C@H]1NCC[C@@H]([N+](=O)[O-])[C@H]1S(C)(=O)=O

23
C9H11NO2
O 0.296 0.599 -1.809
H -1.744 1.101 -3.316
C -1.864 0.034 -3.147
H -2.853 -0.294 -3.445
C 0.399 0.279 1.123
C 0.338 -0.134 2.459
O -1.771 -0.260 -1.748
H 1.050 0.282 3.163
H -2.232 -1.612 0.129
C 1.478 1.250 0.731
H 2.510 -0.036 -0.670
H 3.121 -0.142 0.986
H 1.117 1.932 -0.034
C -1.427 -1.522 2.114
C 2.733 0.537 0.227
N -0.531 -1.008 2.961
C -0.555 -0.272 0.260
H 1.730 1.841 1.613
C -1.482 -1.180 0.773
C -0.599 0.080 -1.190
H -1.096 -0.503 -3.697
H 3.510 1.260 -0.014
H -2.128 -2.233 2.530

Structure: CCc1cnccc1C(=O)OC